Electron affinities of radicals (computed, isolated molecules, 298.15 K, from a machine-learned potential, ±0.02 eV)

{"radical": "O=C([CH]O)C(O)c1cccs1", "anion": "O=C([CH-]O)C(O)c1cccs1", "electron_affinity_ev": 2.064}
{"radical": "O=C(CO)[C](O)c1cccs1", "anion": "O=C(CO)[C-](O)c1cccs1", "electron_affinity_ev": 2.065}
{"radical": "[O]CC(=O)C(O)c1cccs1", "anion": "O=C(C[O-])C(O)c1cccs1", "electron_affinity_ev": 2.914}
{"radical": "[O]C(C(=O)CO)c1cccs1", "anion": "O=C(CO)C([O-])c1cccs1", "electron_affinity_ev": 3.264}